## Isomers (computed, gas phase, 298.15 K, ±1 kJ/mol)

### C10H15NO

isomer: enthalpy above the lowest of these (kJ/mol)
C=C(/C=C/C1CCC1)NC(C)=O: 0
C=C(/C=C\C1CCC1)NC(C)=O: 11

### C13H16O2

CC(C)[C@H]1C(=O)OC[C@@H]1c1ccccc1: 0
CC(C)[C@H]1C(=O)OC[C@H]1c1ccccc1: 6

### C10H19F3N4O2

OCN(C(F)(F)F)[C@]1(NO)CC[C@H]2NCNC[C@@H]2C1: 0
OCN(C(F)(F)F)[C@]1(NO)CC[C@H]2NCNC[C@H]2C1: 15
OCN(C(F)(F)F)[C@]1(NO)CC[C@@H]2NCNC[C@H]2C1: 15
OCN(C(F)(F)F)[C@]1(NO)CC[C@@H]2NCNC[C@@H]2C1: 19